Computed conformers (gas phase, atoms numbered as in the SMILES, hydrogens last, ±0.4 kJ/mol):

NS(=O)(=O)[C@@H]1C[C@@H]2CCCC[C@@]3(NO)CC[C@@H]([N+](=O)[O-])C[C@]213:

conformer: shape | energy above the lowest (kJ/mol)
- 1: H23-N1-S2-O3 -130°; N1-S2-C5-C6 -62°; C11-C12-N13-O14 61°; C12-N13-O14-H38 -124°; C16-C17-N18-O19 59°; C11 on C12 axial; N13 on C12 equatorial; N18 on C17 equatorial; C5 on C22 axial; C7 on C22 equatorial; hydrogen bond N13-H···O4 1.98 Å | 0.0
- 2: H23-N1-S2-O3 46°; N1-S2-C5-C6 -62°; C11-C12-N13-O14 61°; C12-N13-O14-H38 -126°; C16-C17-N18-O19 56°; C11 on C12 axial; N13 on C12 equatorial; N18 on C17 equatorial; C5 on C22 axial; C7 on C22 equatorial; hydrogen bond N13-H···O4 1.97 Å | 4.2
- 3: H23-N1-S2-O3 -97°; N1-S2-C5-C6 169°; C11-C12-N13-O14 -58°; C12-N13-O14-H38 -114°; C16-C17-N18-O19 25°; C11 on C12 axial; N13 on C12 equatorial; N18 on C17 equatorial; C5 on C22 axial; C7 on C22 equatorial; hydrogen bond O14-H···O3 1.77 Å | 15.5
- 4: H23-N1-S2-O3 0°; N1-S2-C5-C6 -66°; C11-C12-N13-O14 64°; C12-N13-O14-H38 -128°; C16-C17-N18-O19 -155°; C11 on C12 axial; N13 on C12 equatorial; N18 on C17 equatorial; C5 on C22 axial; C7 on C22 equatorial; hydrogen bond N13-H···O4 1.94 Å | 17.1
- 5: H23-N1-S2-O3 -1°; N1-S2-C5-C6 -62°; C11-C12-N13-O14 66°; C12-N13-O14-H38 -129°; C16-C17-N18-O19 52°; C11 on C12 axial; N13 on C12 equatorial; N18 on C17 equatorial; C5 on C22 axial; C7 on C22 equatorial; hydrogen bond N13-H···O4 1.96 Å | 22.2

NS(=O)(=O)[C@@H]1C[C@@H]2CCCC[C@@]3(NO)CC[C@H]([N+](=O)[O-])C[C@]213:

- 1: H23-N1-S2-O3 10°; N1-S2-C5-C6 -74°; C11-C12-N13-O14 59°; C12-N13-O14-H38 127°; C16-C17-N18-O19 127°; C11 on C12 equatorial; N13 on C12 axial; N18 on C17 equatorial; C5 on C22 equatorial; C7 on C22 axial; hydrogen bond N13-H···O4 2.02 Å | 0.0
- 2: H23-N1-S2-O3 169°; N1-S2-C5-C6 55°; C11-C12-N13-O14 -38°; C12-N13-O14-H38 -115°; C16-C17-N18-O19 -30°; C11 on C12 equatorial; N13 on C12 axial; N18 on C17 equatorial; C5 on C22 equatorial; C7 on C22 axial; hydrogen bond N1-H···O14 2.02 Å; hydrogen bond O14-H···O3 1.90 Å | 7.6
- 3: H23-N1-S2-O3 -4°; N1-S2-C5-C6 171°; C11-C12-N13-O14 56°; C12-N13-O14-H38 124°; C16-C17-N18-O19 -44°; C11 on C12 equatorial; N13 on C12 axial; N18 on C17 equatorial; C5 on C22 equatorial; C7 on C22 axial | 9.7
- 4: H23-N1-S2-O3 9°; N1-S2-C5-C6 -73°; C11-C12-N13-O14 -166°; C12-N13-O14-H38 -133°; C16-C17-N18-O19 160°; C11 on C12 equatorial; N13 on C12 axial; N18 on C17 equatorial; C5 on C22 equatorial; C7 on C22 axial; hydrogen bond N13-H···O4 2.00 Å | 11.4
- 5: H23-N1-S2-O3 54°; N1-S2-C5-C6 -178°; C11-C12-N13-O14 75°; C12-N13-O14-H38 -122°; C16-C17-N18-O19 116°; C11 on C12 equatorial; N13 on C12 axial; N18 on C17 equatorial; C5 on C22 equatorial; C7 on C22 axial | 14.4

NS(=O)(=O)[C@@H]1C[C@@H]2CCCC[C@]3(NO)CC[C@@H]([N+](=O)[O-])C[C@@]213:

- 1: H23-N1-S2-O3 6°; N1-S2-C5-C6 -78°; C11-C12-N13-O14 65°; C12-N13-O14-H38 -124°; C16-C17-N18-O19 45° | 0.0
- 2: H23-N1-S2-O3 113°; N1-S2-C5-C6 56°; C11-C12-N13-O14 -60°; C12-N13-O14-H38 -122°; C16-C17-N18-O19 -117°; hydrogen bond N1-H···O20 2.08 Å | 3.6
- 3: H23-N1-S2-O3 2°; N1-S2-C5-C6 -70°; C11-C12-N13-O14 -147°; C12-N13-O14-H38 -84°; C16-C17-N18-O19 44°; hydrogen bond O14-H···O3 1.92 Å | 6.1
- 4: H23-N1-S2-O3 137°; N1-S2-C5-C6 -177°; C11-C12-N13-O14 -172°; C12-N13-O14-H38 119°; C16-C17-N18-O19 22°; hydrogen bond N1-H···O19 2.03 Å | 7.1
- 5: H23-N1-S2-O3 -126°; N1-S2-C5-C6 167°; C11-C12-N13-O14 65°; C12-N13-O14-H38 -125°; C16-C17-N18-O19 -131° | 8.5